## Calculated electron affinities of radicals (isolated molecules, 298.15 K, from a machine-learned potential, ±1.9 kJ/mol)

radical	anion	electron affinity (kJ/mol)
[C]#Cn1ccc(N)c1	[C-]#Cn1ccc(N)c1	264
C#Cn1ccc([NH])c1	C#Cn1ccc([NH-])c1	119
C=CC([O])=CC(C)=O	C=CC([O-])=CC(C)=O	283
[C]#CC(C)CCC(N)=O	[C-]#CC(C)CCC(N)=O	337
C#CC(C)C[CH]C(N)=O	C#CC(C)C[CH-]C(N)=O	161
C#CC(C)CCC([NH])=O	C#CC(C)CCC([NH-])=O	284
CC[N]CC(C)(C)C	CC[N-]CC(C)(C)C	85
[C]#CCC1CO1	[C-]#CCC1CO1	298
CSC1CC1B([O])O	CSC1CC1B([O-])O	315